Bond dissociation enthalpy by substituent (computed, gas phase, 298.15 K, machine-learned potential, ±2 kJ/mol)

| substituent | molecule | product | bond dissociation enthalpy (kJ/mol) |
| --- | --- | --- | --- |
| hydroxy | O=[N+]([O-])c1ccc2ccc(O)nc2c1 | O=[N+]([O-])c1[c]c2nc(O)ccc2cc1 + [H] | 492.6 |
| methyl | Cc1ccc2ccc([N+](=O)[O-])cc2n1 | Cc1ccc2ccc([N+](=O)[O-])[c]c2n1 + [H] | 492.7 |
| vinyl | C=Cc1ccc2ccc([N+](=O)[O-])cc2n1 | C=Cc1ccc2ccc([N+](=O)[O-])[c]c2n1 + [H] | 492.7 |
| hydroxymethyl | O=[N+]([O-])c1ccc2ccc(CO)nc2c1 | O=[N+]([O-])c1[c]c2nc(CO)ccc2cc1 + [H] | 493.0 |
| acetyl | CC(=O)c1ccc2ccc([N+](=O)[O-])cc2n1 | CC(=O)c1ccc2ccc([N+](=O)[O-])[c]c2n1 + [H] | 493.0 |
| H | O=[N+]([O-])c1ccc2cccnc2c1 | O=[N+]([O-])c1[c]c2ncccc2cc1 + [H] | 493.2 |
| carboxy | O=C(O)c1ccc2ccc([N+](=O)[O-])cc2n1 | O=C(O)c1ccc2ccc([N+](=O)[O-])[c]c2n1 + [H] | 493.5 |
| acetoxy | CC(=O)Oc1ccc2ccc([N+](=O)[O-])cc2n1 | CC(=O)Oc1ccc2ccc([N+](=O)[O-])[c]c2n1 + [H] | 493.6 |

| substituent | molecule | product | bond dissociation enthalpy (kJ/mol) |
| --- | --- | --- | --- |
| vinyl | C=CC(NC(=O)c1ccccc1)C(=O)O | C=CC(NC(=O)c1c[c]ccc1)C(=O)O + [H] | 472.3 |
| methoxy | COC(NC(=O)c1ccccc1)C(=O)O | COC(NC(=O)c1c[c]ccc1)C(=O)O + [H] | 472.6 |
| fluoro | O=C(NC(F)C(=O)O)c1ccccc1 | O=C(NC(F)C(=O)O)c1c[c]ccc1 + [H] | 473.0 |
| acetoxy | CC(=O)OC(NC(=O)c1ccccc1)C(=O)O | CC(=O)OC(NC(=O)c1c[c]ccc1)C(=O)O + [H] | 473.4 |
| bromo | O=C(NC(Br)C(=O)O)c1ccccc1 | O=C(NC(Br)C(=O)O)c1c[c]ccc1 + [H] | 473.4 |
| nitro | O=C(NC(C(=O)O)[N+](=O)[O-])c1ccccc1 | O=C(NC(C(=O)O)[N+](=O)[O-])c1c[c]ccc1 + [H] | 473.7 |
| formyl | O=CC(NC(=O)c1ccccc1)C(=O)O | O=CC(NC(=O)c1c[c]ccc1)C(=O)O + [H] | 473.7 |
| methoxycarbonyl | COC(=O)C(NC(=O)c1ccccc1)C(=O)O | COC(=O)C(NC(=O)c1c[c]ccc1)C(=O)O + [H] | 475.3 |

| substituent | molecule | product | bond dissociation enthalpy (kJ/mol) |
| --- | --- | --- | --- |
| 4-pyridyl | NC(O)(CCCl)c1ccncc1 | [NH2] + O[C](CCCl)c1ccncc1 | 322.2 |
| 4-methoxyphenyl | COc1ccc(C(N)(O)CCCl)cc1 | COc1ccc([C](O)CCCl)cc1 + [NH2] | 327.4 |
| dimethylphosphino | CP(C)C(N)(O)CCCl | CP(C)[C](O)CCCl + [NH2] | 341.3 |
| difluoromethyl | NC(O)(CCCl)C(F)F | [NH2] + O[C](CCCl)C(F)F | 365.9 |
| 2-oxopropyl | CC(=O)CC(N)(O)CCCl | CC(=O)C[C](O)CCCl + [NH2] | 366.2 |
| H | NC(O)CCCl | [NH2] + O[CH]CCCl | 370.6 |
| trifluoromethoxy | NC(O)(CCCl)OC(F)(F)F | [NH2] + O[C](CCCl)OC(F)(F)F | 382.1 |